**Electron affinities of radicals (calculated, gas phase, 298.15 K, from a machine-learned potential, ±0.6 kcal/mol)**

radical: anion; electron affinity (kcal/mol)
N#C[CH]NC(=O)NCN: N#C[CH-]NC(=O)NCN; 41.1
[CH2]C(=O)CCOCOC[Si](C)(C)C: [CH2-]C(=O)CCOCOC[Si](C)(C)C; 45.8
CC(=O)CN(C)C(=O)[CH]Cc1ccccc1: CC(=O)CN(C)C(=O)[CH-]Cc1ccccc1; 47.6
CC(=O)[CH]N(C)C(=O)CCc1ccccc1: CC(=O)[CH-]N(C)C(=O)CCc1ccccc1; 48.1
CC(=O)[CH]COCOC[Si](C)(C)C: CC(=O)[CH-]COCOC[Si](C)(C)C; 52.4
[CH2]C(=O)CN(C)C(=O)CCc1ccccc1: [CH2-]C(=O)CN(C)C(=O)CCc1ccccc1; 56.8
CN(C)COC(=O)[CH]c1ccncc1: CN(C)COC(=O)[CH-]c1ccncc1; 57.3
N#CCNC(=O)[N]CN: N#CCNC(=O)[N-]CN; 71.4
N#CC[N]C(=O)NCN: N#CC[N-]C(=O)NCN; 74.1
N#Cn1c(F)nnc1S(=O)(=O)[N]CCC1CCSO1: N#Cn1c(F)nnc1S(=O)(=O)[N-]CCC1CCSO1; 98.1